Geometry and vibrations (calculated, isolated molecules, Å, at the energy minimum)

**COc1ccc(C[C@H](CN)CF)cc1, C11H16FNO**

30
C11H16FNO
C -0.2400 -1.6036 1.9458
N 0.0407 3.6226 -2.8047
C 0.4878 -1.5085 -0.7309
C 0.9651 2.9296 -1.9094
O -1.0274 -3.8728 1.5420
C 0.7190 -0.3864 0.0718
H 0.4094 4.5252 -3.0684
H -1.3996 1.3074 0.0247
H 1.2631 3.6254 -1.1243
H -2.1418 -3.1882 3.1531
H 1.8812 2.5927 -2.4074
C 1.3113 0.8656 -0.5126
H 1.7586 1.4660 0.2808
C -0.8485 2.1623 -0.3638
H -0.2671 -3.5230 -0.8361
H -1.8386 -4.9348 3.0366
H 2.1127 0.6008 -1.2055
H 0.5074 0.4007 2.0483
H -0.5362 -3.8438 3.5573
C -1.4025 -3.9508 2.9023
C -0.4623 -2.7060 1.1279
H 0.7741 -1.4841 -1.7753
H -1.5156 2.8394 -0.8919
F -0.3342 2.8541 0.7364
C -0.0932 -2.6542 -0.2176
C 0.2871 1.7261 -1.2625
H -0.5115 -1.6179 2.9899
H -0.1658 1.1167 -2.0541
H -0.0797 3.0966 -3.6601
C 0.3465 -0.4571 1.4078

Vibrational wavenumbers, cm⁻¹: 34, 39, 50, 85, 103, 140, 176, 197, 231, 245, 258, 268, 323, 352, 364, 424, 457, 497, 536, 571, 596, 647, 730, 765, 817, 828, 839, 847, 867, 901, 948, 959, 976, 994, 1028, 1033, 1080, 1084, 1105, 1128, 1144, 1183, 1185, 1197, 1213, 1220, 1240, 1284, 1289, 1298, 1331, 1336, 1352, 1381, 1397, 1416, 1433, 1455, 1480, 1493, 1506, 1514, 1518, 1518, 1556, 1630, 1661, 1666, 2990, 3006, 3021, 3039, 3076, 3082, 3088, 3092, 3138, 3158, 3166, 3178, 3204, 3218, 3511, 3598
Zero-point energy: 161.5 kcal/mol
Entropy at 298.15 K (vibrations below 60 cm^-1 counted as 60): 500.1 J/(mol K)
Rotational constants (GHz): 1.722, 0.290, 0.268

**CP(C)CC[C@H](Br)c1ccc(C(F)(F)F)cc1, C12H15BrF3P**

32
C12H15BrF3P
F -1.6725 -2.1994 4.1174
H -2.5227 -2.3848 1.0066
H 3.4994 0.7035 -2.7779
C -1.3386 0.6824 0.1570
C -2.6968 -1.5343 3.5600
H 3.7935 -1.1582 -0.9991
C -1.7459 -0.6420 0.0189
C 1.5918 0.6406 -0.6049
C -2.2035 -1.3589 1.1188
C 2.5836 0.2934 -3.2081
H 1.9942 1.1060 -3.6314
H 0.7382 2.5383 -0.0346
C -1.8523 0.5782 2.5145
H 1.2854 0.1296 0.3113
H 2.8457 -0.3819 -4.0217
H -0.9101 0.8033 -1.9221
C -0.7868 1.4122 -1.0311
H 0.9795 2.3703 -1.7612
P 1.5957 -0.6193 -1.9572
F -3.6218 -2.4471 3.2444
H 2.6127 1.0013 -0.4496
C 0.6683 1.8329 -0.8644
C -1.3976 1.2869 1.4134
H -1.6947 -1.1164 -0.9518
F -3.2141 -0.7531 4.5132
H -1.9043 1.0506 3.4841
H 2.5189 -2.2466 -0.4136
H 3.1749 -2.4602 -2.0350
H -1.1050 2.3224 1.5243
C 2.9017 -1.7182 -1.2860
C -2.2546 -0.7463 2.3637
Br -1.8620 3.0147 -1.3981

Vibrational wavenumbers, cm⁻¹: 6, 22, 31, 37, 54, 79, 112, 118, 143, 187, 200, 208, 210, 226, 262, 268, 300, 321, 388, 403, 412, 427, 470, 526, 584, 604, 614, 641, 656, 697, 705, 733, 755, 766, 798, 817, 832, 855, 863, 875, 927, 964, 971, 980, 992, 1001, 1037, 1085, 1094, 1127, 1157, 1176, 1181, 1205, 1208, 1217, 1251, 1298, 1317, 1331, 1336, 1342, 1358, 1362, 1388, 1453, 1457, 1467, 1470, 1477, 1481, 1497, 1558, 1630, 1667, 3017, 3022, 3025, 3047, 3072, 3092, 3111, 3112, 3122, 3125, 3127, 3187, 3187, 3210, 3213
Zero-point energy: 154.9 kcal/mol
Entropy at 298.15 K (vibrations below 60 cm^-1 counted as 60): 589.7 J/(mol K)
Rotational constants (GHz): 0.377, 0.177, 0.131

**COc1nnn(C(=O)NC(F)(F)F)n1, C4H4F3N5O2**

18
C4H4F3N5O2
N 0.5050 0.5667 -1.3692
F 2.4422 2.1002 2.6724
F 3.4410 0.2321 2.3724
O -2.4274 -0.9282 -2.0598
C 2.9685 1.3034 1.7517
N 0.1202 0.1089 -0.1794
C -1.3491 -0.4430 -1.4828
N -1.0489 -0.5377 -0.2013
C -3.3134 -1.6248 -1.1744
N -0.4140 0.2283 -2.2158
H 2.2377 1.2712 -0.2054
C 0.8908 0.2986 1.0150
H -4.1411 -1.9498 -1.7922
H -3.6579 -0.9589 -0.3866
F 3.9833 1.9407 1.1743
N 2.0452 0.9705 0.7366
O 0.5227 -0.1003 2.0756
H -2.8049 -2.4778 -0.7310

Vibrational wavenumbers, cm⁻¹: 30, 39, 88, 92, 123, 134, 183, 186, 216, 349, 367, 370, 395, 468, 482, 547, 575, 610, 665, 673, 753, 760, 771, 892, 928, 991, 1058, 1099, 1174, 1189, 1224, 1232, 1241, 1254, 1280, 1300, 1407, 1440, 1472, 1501, 1509, 1553, 1624, 1868, 3060, 3142, 3190, 3614
Zero-point energy: 70.2 kcal/mol
Entropy at 298.15 K (vibrations below 60 cm^-1 counted as 60): 468.9 J/(mol K)
Rotational constants (GHz): 2.139, 0.308, 0.283